# Tautomeric equilibria (computed, isolated molecules, 298.15 K, from a machine-learned potential, ±0.5 kcal/mol)

| tautomer A | tautomer B | ΔH (A to B) (kcal/mol) | ΔG (A to B) (kcal/mol) |
| --- | --- | --- | --- |
| C=C(O)Oc1cc(SC)on1 | CSc1cc(OC(C)=O)no1 | -22.5 | -23.6 |
| [O-][N+](O)=Cc1ccc(F)cc1 | O=[N+]([O-])Cc1ccc(F)cc1 | -7.2 | -7.5 |
| CS(=O)(=O)N=C(S)NC(=O)O | CS(=O)(=O)NC(=S)NC(=O)O | -5.5 | -5.5 |
| CS(=O)(=O)NC(S)=NC(=O)O | CS(=O)(=O)NC(=S)NC(=O)O | -11.2 | -10.7 |
| CS(=O)(=O)NC(=S)N=C(O)O | CS(=O)(=O)NC(=S)NC(=O)O | -10.3 | -10.5 |
| CS(=O)(=O)N=C(S)N=C(O)O | CS(=O)(=O)NC(=S)NC(=O)O | -15.2 | -15.6 |
| C=C(O)NCOC(=O)CCO | CC(=O)NCOC(=O)CCO | -23.4 | -24.2 |
| CC(O)=NCOC(=O)CCO | CC(=O)NCOC(=O)CCO | -15.0 | -15.7 |
| C=C(O)NCOC(O)=CCO | CC(=O)NCOC(=O)CCO | -51.7 | -52.2 |
| CC(=O)NCOC(O)=CCO | CC(=O)NCOC(=O)CCO | -26.0 | -26.0 |